Bond dissociation enthalpies (computed, isolated molecules, 298.15 K, ±0.02 eV)

NCc1ccccc1O

bond	radicals formed	bond dissociation enthalpy (eV)
C-O	NCc1[c]cccc1 + hydroxyl radical ([OH])	5.059
C-H	NCc1ccc[c]c1O + hydrogen atom ([H])	4.968
C-H	NCc1c[c]ccc1O + hydrogen atom ([H])	4.924
C-H	NCc1cc[c]cc1O + hydrogen atom ([H])	4.879
C-H	NCc1[c]cccc1O + hydrogen atom ([H])	4.865
N-H	[NH]Cc1ccccc1O + hydrogen atom ([H])	4.428
C-C	[CH2]N + Oc1[c]cccc1	4.386
O-H	NCc1ccccc1[O] + hydrogen atom ([H])	3.920
C-H	N[CH]c1ccccc1O + hydrogen atom ([H])	3.708
C-N	amino radical ([NH2]) + [CH2]c1ccccc1O	3.403

FC(F)(F)OC1(Br)CCCC1

bond	radicals formed	bond dissociation enthalpy (eV)
C-F	fluorine atom ([F]) + F[C](F)OC1(Br)CCCC1	5.464
C-H	FC(F)(F)OC1(Br)C[CH]CC1 + hydrogen atom ([H])	4.220
C-O	F[C](F)F + [O]C1(Br)CCCC1	4.189
C-H	FC(F)(F)OC1(Br)[CH]CCC1 + hydrogen atom ([H])	4.150
C-O	[O]C(F)(F)F + Br[C]1CCCC1	4.058
C-Br	FC(F)(F)O[C]1CCCC1 + bromine atom ([Br])	2.888

CC(C)(C)C1CCN(N)C1

bond	radicals formed	bond dissociation enthalpy (eV)
C-H	[CH2]C(C)(C)C1CCN(N)C1 + hydrogen atom ([H])	4.412
C-H	CC(C)(C)C1[CH]CN(N)C1 + hydrogen atom ([H])	4.226
C-H	CC(C)(C)[C]1CCN(N)C1 + hydrogen atom ([H])	4.138
C-H	CC(C)(C)C1C[CH]N(N)C1 + hydrogen atom ([H])	3.970
C-H	CC(C)(C)C1[CH]N(N)CC1 + hydrogen atom ([H])	3.937
C-C	methyl radical ([CH3]) + C[C](C)C1CCN(N)C1	3.754
C-C	tert-butyl radical (C[C](C)C) + NN1C[CH]CC1	3.618
N-H	CC(C)(C)C1CCN([NH])C1 + hydrogen atom ([H])	3.486
N-N	CC(C)(C)C1CC[N]C1 + amino radical ([NH2])	2.643

CC(=O)Nc1ccc2cccc(C(C)C)c2c1

bond	radicals formed	bond dissociation enthalpy (eV)
C-H	CC(=O)Nc1ccc2[c]ccc(C(C)C)c2c1 + hydrogen atom ([H])	4.907
C-H	CC(=O)Nc1c[c]c2cccc(C(C)C)c2c1 + hydrogen atom ([H])	4.904
C-H	CC(=O)Nc1[c]cc2cccc(C(C)C)c2c1 + hydrogen atom ([H])	4.895
C-H	CC(=O)Nc1ccc2c[c]cc(C(C)C)c2c1 + hydrogen atom ([H])	4.883
C-H	CC(=O)Nc1[c]c2c(C(C)C)cccc2cc1 + hydrogen atom ([H])	4.843
C-H	CC(=O)Nc1ccc2cc[c]c(C(C)C)c2c1 + hydrogen atom ([H])	4.832
C-N	CC([NH])=O + CC(C)c1cccc2cc[c]cc12	4.789
C-H	[CH2]C(C)c1cccc2ccc(NC(C)=O)cc12 + hydrogen atom ([H])	4.423
C-C	CC(=O)Nc1ccc2ccc[c]c2c1 + isopropyl radical (C[CH]C)	4.363
C-H	[CH2]C(=O)Nc1ccc2cccc(C(C)C)c2c1 + hydrogen atom ([H])	4.236
N-H	CC(=O)[N]c1ccc2cccc(C(C)C)c2c1 + hydrogen atom ([H])	4.094
C-H	C[C](C)c1cccc2ccc(NC(C)=O)cc12 + hydrogen atom ([H])	3.848
C-C	methyl radical ([CH3]) + CC(C)c1cccc2ccc(N[C]=O)cc12	3.810
C-N	acetyl radical (C[C]=O) + CC(C)c1cccc2ccc([NH])cc12	3.547
C-C	C[CH]c1cccc2ccc(NC(C)=O)cc12 + methyl radical ([CH3])	3.252

C#Cc1ccncc1C(=O)O

bond	radicals formed	bond dissociation enthalpy (eV)
C-C	[C]#C + O=C(O)c1[c]ccnc1	5.907
C-H	[C]#Cc1ccncc1C(=O)O + hydrogen atom ([H])	5.769
C-H	C#Cc1[c]cncc1C(=O)O + hydrogen atom ([H])	4.982
O-H	C#Cc1ccncc1C([O])=O + hydrogen atom ([H])	4.710
C-H	C#Cc1ccn[c]c1C(=O)O + hydrogen atom ([H])	4.697
C-H	C#Cc1c[c]ncc1C(=O)O + hydrogen atom ([H])	4.682
C-O	C#Cc1ccncc1[C]=O + hydroxyl radical ([OH])	4.667
C-C	C#Cc1[c]cncc1 + O=[C]O	4.514

C=Cc1cc(Cc2ccccc2)n[nH]1

bond	radicals formed	bond dissociation enthalpy (eV)
C-C	vinyl radical ([CH]=C) + [c]1cc(Cc2ccccc2)n[nH]1	5.354
C-H	C=Cc1[c]c(Cc2ccccc2)n[nH]1 + hydrogen atom ([H])	5.232
C-H	C=Cc1cc(Cc2cc[c]cc2)n[nH]1 + hydrogen atom ([H])	4.893
C-H	C=Cc1cc(Cc2[c]cccc2)n[nH]1 + hydrogen atom ([H])	4.882
C-H	C=Cc1cc(Cc2c[c]ccc2)n[nH]1 + hydrogen atom ([H])	4.875
C-H	[CH]=Cc1cc(Cc2ccccc2)n[nH]1 + hydrogen atom ([H])	4.811
C-H	C=[C]c1cc(Cc2ccccc2)n[nH]1 + hydrogen atom ([H])	4.546
N-H	C=CC1=CC(Cc2ccccc2)=N[N]1 + hydrogen atom ([H])	4.283
C-C	C=Cc1c[c]n[nH]1 + benzyl radical ([CH2]c1ccccc1)	4.206
C-C	[CH2]c1cc(C=C)[nH]n1 + phenyl radical ([c]1ccccc1)	4.024
C-H	C=Cc1cc([CH]c2ccccc2)n[nH]1 + hydrogen atom ([H])	3.608

CN=CC(F)(F)F

bond	radicals formed	bond dissociation enthalpy (eV)
C-F	CN=C[C](F)F + fluorine atom ([F])	5.052
C-H	CN=[C]C(F)(F)F + hydrogen atom ([H])	4.312
C-C	[CH]=NC + F[C](F)F	4.064
C-H	[CH2]N=CC(F)(F)F + hydrogen atom ([H])	3.856
C-N	methyl radical ([CH3]) + [N]=CC(F)(F)F	3.369

ClC1CN(Cc2ccccc2)CCO1

bond	radicals formed	bond dissociation enthalpy (eV)
C-H	ClC1CN(Cc2cc[c]cc2)CCO1 + hydrogen atom ([H])	4.889
C-H	ClC1CN(Cc2[c]cccc2)CCO1 + hydrogen atom ([H])	4.876
C-H	ClC1CN(Cc2c[c]ccc2)CCO1 + hydrogen atom ([H])	4.876
C-H	ClC1CN(Cc2ccccc2)C[CH]O1 + hydrogen atom ([H])	4.318
C-H	Cl[C]1CN(Cc2ccccc2)CCO1 + hydrogen atom ([H])	4.201
C-C	[CH2]N1CCOC(Cl)C1 + phenyl radical ([c]1ccccc1)	4.171
C-H	ClC1CN(Cc2ccccc2)[CH]CO1 + hydrogen atom ([H])	4.167
C-H	ClC1[CH]N(Cc2ccccc2)CCO1 + hydrogen atom ([H])	4.151
C-Cl	chlorine atom ([Cl]) + [CH]1CN(Cc2ccccc2)CCO1	3.676
C-H	ClC1CN([CH]c2ccccc2)CCO1 + hydrogen atom ([H])	3.670
C-N	ClC1C[N]CCO1 + benzyl radical ([CH2]c1ccccc1)	3.056